Conformers, computed (isolated molecules, atoms numbered as in the SMILES, hydrogens last, machine-learned potential, ±0.4 kJ/mol)

**c1cc2sncc2cc1OCN1CCC[C@H]2CCCCC[C@@H]2CC1**

| conformer | shape | energy above the lowest (kJ/mol) |
| --- | --- | --- |
| 1 | C8-C9-O10-C11 -17°; C9-O10-C11-N12 -62°; O10-C11-N12-C13 -71° | 0.0 |
| 2 | C8-C9-O10-C11 -1°; C9-O10-C11-N12 -179°; O10-C11-N12-C13 66° | 1.5 |
| 3 | C8-C9-O10-C11 -3°; C9-O10-C11-N12 -71°; O10-C11-N12-C13 -64° | 3.2 |
| 4 | C8-C9-O10-C11 164°; C9-O10-C11-N12 -64°; O10-C11-N12-C13 -65° | 7.9 |
| 5 | C8-C9-O10-C11 180°; C9-O10-C11-N12 -178°; O10-C11-N12-C13 71° | 9.8 |

**c1ccc([C@H](CCC[C@]23CCC[C@H]2OCC3)c2cnn[nH]2)nc1**

| conformer | shape | energy above the lowest (kJ/mol) |
| --- | --- | --- |
| 1 | C3-C4-C5-C6 -107°; C4-C5-C6-C7 -177°; C5-C6-C7-C8 -61°; C6-C7-C8-C9 -179°; C7-C8-C9-C10 -65°; hydrogen bond N21-H···N22 2.28 Å | 0.0 |
| 2 | C3-C4-C5-C6 -113°; C4-C5-C6-C7 57°; C5-C6-C7-C8 62°; C6-C7-C8-C9 179°; C7-C8-C9-C10 -72°; hydrogen bond N21-H···N22 2.29 Å | 2.3 |
| 3 | C3-C4-C5-C6 -111°; C4-C5-C6-C7 57°; C5-C6-C7-C8 66°; C6-C7-C8-C9 -170°; C7-C8-C9-C10 -176°; hydrogen bond N21-H···N22 2.27 Å | 5.2 |
| 4 | C3-C4-C5-C6 -108°; C4-C5-C6-C7 -179°; C5-C6-C7-C8 -61°; C6-C7-C8-C9 -167°; C7-C8-C9-C10 -176°; hydrogen bond N21-H···N22 2.27 Å | 6.3 |
| 5 | C3-C4-C5-C6 -113°; C4-C5-C6-C7 59°; C5-C6-C7-C8 177°; C6-C7-C8-C9 -174°; C7-C8-C9-C10 -178°; hydrogen bond N21-H···N22 2.28 Å | 6.7 |

**c1ccc([C@H](CCC[C@@]23CCC[C@H]2OCC3)c2cnn[nH]2)nc1**

| conformer | shape | energy above the lowest (kJ/mol) |
| --- | --- | --- |
| 1 | C3-C4-C5-C6 -109°; C4-C5-C6-C7 176°; C5-C6-C7-C8 -179°; C6-C7-C8-C9 -173°; C7-C8-C9-C10 78°; hydrogen bond N21-H···N22 2.26 Å | 0.0 |
| 2 | C3-C4-C5-C6 -115°; C4-C5-C6-C7 59°; C5-C6-C7-C8 179°; C6-C7-C8-C9 177°; C7-C8-C9-C10 74°; hydrogen bond N21-H···N22 2.30 Å | 1.0 |
| 3 | C3-C4-C5-C6 -113°; C4-C5-C6-C7 56°; C5-C6-C7-C8 63°; C6-C7-C8-C9 -178°; C7-C8-C9-C10 -169°; hydrogen bond N21-H···N22 2.29 Å | 5.7 |